Reaction enthalpies from bond strengths, computed (isolated molecules, 298.15 K, bond dissociation enthalpies in kJ/mol, ±3 kJ/mol)

CC(=O)Oc1cccc(C(=O)OCC(N)=O)c1 + CCl -> C + CC(=O)Oc1cc(C(=O)OCC(N)=O)ccc1Cl: ΔH -13 kJ/mol
  broken: H-C in CC(=O)Oc1cccc(C(=O)OCC(N)=O)c1 480, C-Cl in CCl 350
  formed: H-C in C 438, C-Cl in CC(=O)Oc1cc(C(=O)OCC(N)=O)ccc1Cl 405

CC(=O)Oc1cccc(C(=O)OCN)c1 + N -> NN + COC(=O)c1cccc(OC(C)=O)c1: ΔH 145 kJ/mol
  broken: N-C in CC(=O)Oc1cccc(C(=O)OCN)c1 385, N-H in N 449
  formed: N-N in NN 274, C-H in COC(=O)c1cccc(OC(C)=O)c1 415

CC(=O)Oc1cccc(C(=O)OCO)c1 + ClCl -> O=C(CCl)Oc1cccc(C(=O)OCO)c1 + Cl: ΔH -94 kJ/mol
  broken: C-H in CC(=O)Oc1cccc(C(=O)OCO)c1 413, Cl-Cl in ClCl 242
  formed: C-Cl in O=C(CCl)Oc1cccc(C(=O)OCO)c1 318, H-Cl in Cl 431